Vibrations, calculated (isolated molecules, harmonic)

CS[C@@H]1CCN(C)C[C@@H](CC(=O)c2ccccc2Cl)CO1, C16H22ClNO2S:

Frequencies (harmonic, cm-1): 18, 23, 36, 63, 80, 87, 100, 116, 133, 140, 167, 173, 194, 209, 215, 226, 254, 257, 279, 298, 324, 355, 392, 412, 419, 433, 447, 479, 485, 504, 535, 558, 605, 615, 666, 732, 737, 748, 754, 768, 796, 799, 865, 871, 889, 904, 924, 944, 962, 976, 977, 981, 1006, 1022, 1035, 1052, 1058, 1077, 1093, 1100, 1114, 1130, 1149, 1151, 1156, 1177, 1182, 1210, 1220, 1255, 1258, 1283, 1286, 1304, 1314, 1327, 1350, 1352, 1360, 1377, 1391, 1397, 1400, 1412, 1413, 1425, 1457, 1469, 1470, 1474, 1483, 1483, 1490, 1492, 1497, 1504, 1524, 1530, 1612, 1638, 1731, 2950, 2995, 3013, 3038, 3040, 3046, 3047, 3049, 3058, 3070, 3071, 3083, 3086, 3097, 3106, 3117, 3137, 3151, 3191, 3200, 3210, 3217
Zero-point energy: 9.769 eV
Entropy at 298.15 K (vibrations below 60 cm^-1 counted as 60): 632.6 J/(mol K)
Rotational constants (GHz): 0.483, 0.136, 0.111

C#C[C@@H]1CC(=O)N(CN)C1, C7H10N2O:

Frequencies (harmonic, cm-1): 50, 69, 113, 140, 172, 246, 272, 376, 399, 440, 494, 527, 562, 612, 654, 658, 675, 773, 858, 879, 892, 932, 1047, 1054, 1068, 1112, 1127, 1172, 1197, 1235, 1265, 1280, 1327, 1334, 1378, 1393, 1419, 1455, 1475, 1490, 1536, 1664, 1770, 2178, 3008, 3060, 3070, 3081, 3099, 3144, 3146, 3462, 3514, 3606
Zero-point energy: 4.523 eV
Entropy at 298.15 K (vibrations below 60 cm^-1 counted as 60): 412.0 J/(mol K)
Rotational constants (GHz): 2.614, 0.842, 0.704

CP(C)/C(=C\C(N)=O)C1CC1, C8H14NOP:

Frequencies (harmonic, cm-1): 36, 70, 93, 126, 146, 179, 186, 201, 253, 256, 270, 292, 312, 325, 391, 452, 540, 579, 641, 661, 694, 718, 738, 790, 831, 836, 856, 874, 893, 913, 928, 968, 971, 1044, 1055, 1084, 1104, 1136, 1145, 1203, 1232, 1288, 1305, 1325, 1394, 1404, 1465, 1471, 1473, 1477, 1490, 1512, 1627, 1642, 1743, 3031, 3033, 3112, 3115, 3125, 3142, 3152, 3156, 3164, 3166, 3231, 3245, 3603, 3738
Zero-point energy: 5.682 eV
Entropy at 298.15 K (vibrations below 60 cm^-1 counted as 60): 471.1 J/(mol K)
Rotational constants (GHz): 1.161, 0.795, 0.534

C1C[C@@H]2CCOCNC[C@H]2C1, C9H17NO:

Frequencies (harmonic, cm-1): 96, 130, 176, 208, 239, 270, 326, 348, 364, 440, 474, 491, 549, 554, 624, 741, 790, 841, 866, 870, 905, 931, 945, 966, 988, 1009, 1026, 1032, 1066, 1100, 1118, 1129, 1139, 1156, 1187, 1214, 1225, 1231, 1265, 1283, 1295, 1306, 1318, 1329, 1337, 1342, 1351, 1354, 1380, 1394, 1412, 1414, 1443, 1476, 1488, 1494, 1495, 1497, 1502, 1515, 1522, 2955, 2981, 3011, 3015, 3023, 3024, 3035, 3036, 3041, 3046, 3058, 3078, 3088, 3088, 3089, 3102, 3574
Zero-point energy: 7.019 eV
Entropy at 298.15 K (vibrations below 60 cm^-1 counted as 60): 399.1 J/(mol K)
Rotational constants (GHz): 1.898, 0.908, 0.699

C[Si](C)(C)CC(=O)NCc1ccccc1, C12H19NOSi:

Frequencies (harmonic, cm-1): 23, 32, 40, 67, 83, 111, 135, 156, 160, 175, 185, 190, 215, 219, 231, 269, 315, 354, 411, 435, 484, 505, 572, 605, 628, 645, 677, 680, 692, 706, 714, 718, 737, 771, 804, 820, 831, 862, 865, 872, 878, 893, 940, 993, 1009, 1017, 1020, 1050, 1056, 1106, 1130, 1163, 1173, 1200, 1235, 1256, 1289, 1290, 1295, 1298, 1337, 1367, 1383, 1454, 1456, 1456, 1460, 1469, 1471, 1476, 1480, 1489, 1531, 1538, 1632, 1652, 1730, 3019, 3027, 3030, 3045, 3073, 3099, 3108, 3110, 3112, 3113, 3114, 3122, 3137, 3164, 3181, 3190, 3198, 3207, 3625
Zero-point energy: 7.770 eV
Entropy at 298.15 K (vibrations below 60 cm^-1 counted as 60): 560.4 J/(mol K)
Rotational constants (GHz): 0.799, 0.368, 0.317

O[C@@H](c1cccc(F)c1)[C@@]12CCCN[C@H]1CCC2, C15H20FNO:

Frequencies (harmonic, cm-1): 33, 62, 83, 154, 165, 181, 212, 232, 244, 261, 289, 322, 349, 377, 409, 434, 440, 469, 484, 507, 524, 550, 598, 609, 653, 678, 707, 749, 764, 780, 799, 809, 844, 865, 872, 897, 906, 912, 917, 927, 955, 978, 993, 998, 1020, 1023, 1044, 1087, 1092, 1100, 1116, 1133, 1138, 1160, 1168, 1171, 1181, 1214, 1221, 1243, 1254, 1271, 1286, 1288, 1306, 1317, 1328, 1330, 1336, 1354, 1358, 1368, 1385, 1392, 1406, 1425, 1466, 1476, 1488, 1495, 1499, 1501, 1509, 1514, 1526, 1530, 1641, 1662, 2901, 2958, 2991, 3013, 3051, 3053, 3055, 3068, 3084, 3089, 3095, 3112, 3113, 3124, 3191, 3193, 3215, 3220, 3505, 3518
Zero-point energy: 9.011 eV
Entropy at 298.15 K (vibrations below 60 cm^-1 counted as 60): 501.0 J/(mol K)
Rotational constants (GHz): 0.784, 0.295, 0.246